Electron affinities of radicals (calculated, gas phase, 298.15 K, from a machine-learned potential, ±2 kJ/mol):

radical: anion, electron affinity (kJ/mol)
CC(C)N[N]C(=NO)OC(=O)c1nsnc1N: CC(C)N[N-]C(=NO)OC(=O)c1nsnc1N, 174.4
C#CCC(=O)C=CCNC([CH2])=O: C#CCC(=O)C=CCNC([CH2-])=O, 181.7
O=C(O)[C]1CCCCC1S: O=C(O)[C-]1CCCCC1S, 185.4
CC(C)NNC(=N[O])OC(=O)c1nsnc1N: CC(C)NNC(=N[O-])OC(=O)c1nsnc1N, 212.4
[CH2]C(=O)Oc1ccccc1C(C)(C)C: [CH2-]C(=O)Oc1ccccc1C(C)(C)C, 217.1
O=C(O)C1CCCCC1[S]: O=C(O)C1CCCCC1[S-], 224.7
C#C[CH]C(=O)C=CCNC(C)=O: C#C[CH-]C(=O)C=CCNC(C)=O, 273.6
CC(C)NNC(=NO)OC(=O)c1nsnc1[NH]: CC(C)NNC(=NO)OC(=O)c1nsnc1[NH-], 279.4
C#CCC(=O)C=CC[N]C(C)=O: C#CCC(=O)C=CC[N-]C(C)=O, 311.0
[C]#CCC(=O)C=CCNC(C)=O: [C-]#CCC(=O)C=CCNC(C)=O, 334.0
O=[N+]([O-])C1=Cc2cccc(C(F)(F)F)c2[N]1: O=[N+]([O-])c1cc2cccc(C(F)(F)F)c2[n-]1, 359.8
[O]C(=O)C1CCCCC1S: O=C([O-])C1CCCCC1S, 361.4